Enthalpies of homolysis of O=CN(CO)CBr, calculated (gas phase, 298.15 K, ±0.4 kcal/mol)

bond: radicals formed | enthalpy of homolysis (kcal/mol)
C-Br: [CH2]N(C=O)CO + [Br] (bromine atom) | 64.3
C-O: [CH2]N(C=O)CBr + [OH] (hydroxyl radical) | 92.6
C-N: O=C[N]CO + [CH2]Br | 93.8
C-N: [CH]=O (formyl radical) + OC[N]CBr | 95.1
C-H: O=[C]N(CO)CBr + [H] (hydrogen atom) | 95.4
C-H: O=CN([CH]O)CBr + [H] (hydrogen atom) | 96.0
C-H: O=CN([CH]Br)CO + [H] (hydrogen atom) | 96.5
C-N: O=C[N]CBr + [CH2]O | 98.6
O-H: [O]CN(C=O)CBr + [H] (hydrogen atom) | 106.3